**Isomers (computed, isolated molecules, 298.15 K)**

C7H11BO4 (±0.2 kcal/mol):

isomer	enthalpy above the lowest of these (kcal/mol)
O=C(O)[C@H]1CCC=C[C@@H]1B(O)O	0.0
O=C(O)[C@H]1CCC=C[C@H]1B(O)O	0.4

C2H4BrF3OSi (±0.4 kcal/mol):

isomer	enthalpy above the lowest of these (kcal/mol)
FC(F)(F)O[SiH2]CBr	0.0
FC(F)(F)OC[SiH2]Br	9.9

C9H17NO7 (±0.3 kcal/mol):

isomer	enthalpy above the lowest of these (kcal/mol)
CO[C@]1(CCO)OCN[C@@H](CO)[C@]1(O)C(=O)O	0.0
CO[C@]1(CCO)OCN[C@@H](CO)[C@@]1(O)C(=O)O	0.4
CO[C@]1(CCO)OCN[C@H](CO)[C@@]1(O)C(=O)O	3.1
CO[C@]1(CCO)OCN[C@H](CO)[C@]1(O)C(=O)O	4.4

C6H8N2O2 (±0.5 kcal/mol):

isomer	enthalpy above the lowest of these (kcal/mol)
C=C(C)[C@H]1NC(=O)NC1=O	0.0
C=CC[C@H]1NC(=O)NC1=O	2.0
O=C1NC(=O)[C@H](C2CC2)N1	9.1
C=C[C@H]1C(=O)NC(=O)[C@@H]1N	11.6
C=C[C@H]1C(=O)N[C@@H]1C(N)=O	25.7
N#CC[C@H]1NC(=O)[C@@H]1CO	32.6